Proton affinities (calculated, gas phase, 298.15 K, from a machine-learned potential, ±0.5 kcal/mol)

CSc1cscc1C:

ion formed: atom; proton affinity (kcal/mol)
- C[SH+]c1cscc1C: S; 200.4

CSc1cscc1C(=O)O:

- CSc1cscc1C(O)=[OH+]: O; 210.1
- C[SH+]c1cscc1C(=O)O: S; 207.0

CSc1cscc1C(C)(C)C:

- C[SH+]c1cscc1C(C)(C)C: S; 203.0

CSc1cscc1C(C)=O:

- CSc1cscc1C(C)=[OH+]: O; 216.3
- C[SH+]c1cscc1C(C)=O: S; 207.8

CSc1cscc1C(N)=O:

- CSc1cscc1C(N)=[OH+]: O; 218.9

CSc1cscc1CN:

- CSc1cscc1C[NH3+]: N; 226.3

CSc1cscc1CO:

- C[SH+]c1cscc1CO: S; 205.2
- CSc1cscc1C[OH2+]: O; 202.0

CSc1cscc1Cl:

- C[SH+]c1cscc1Cl: S; 199.1

CSc1cscc1F:

- C[SH+]c1cscc1F: S; 197.6

CSc1cscc1N:

- CSc1cscc1[NH3+]: N; 212.4
- C[SH+]c1cscc1N: S; 202.5

CSc1cscc1N(C)C:

- CSc1cscc1[NH+](C)C: N; 227.6

CSc1cscc1NC(C)=O:

- CSc1cscc1NC(C)=[OH+]: O; 212.8